Heats of reaction (computed, gas phase, 298.15 K, ±4 kJ/mol)

| reaction | heat of reaction (kJ/mol) |
| --- | --- |
| O=CN1CCC([N+](=O)[O-])CC1=O + chlorine, ClCl = O=CN1CCC([N+](=O)[O-])C(Cl)C1=O + hydrogen chloride, Cl | -101 |
| O=CN1CCC([N+](=O)[O-])CC1=O + chlorine, ClCl = O=CN1C(=O)CC([N+](=O)[O-])CC1Cl + hydrogen chloride, Cl | -113 |
| O=CN1CCC([N+](=O)[O-])CC1=O + hydrogen peroxide, OO = O=C(O)N1CCC([N+](=O)[O-])CC1=O + water, O | -353 |
| O=CN1CCC([N+](=O)[O-])CC1=O + 3 hydrogen, [H][H] = NC1CCN(C=O)C(=O)C1 + 2 water, O | -441 |
| CS(=O)(=O)c1cccc(NC(=O)CS)c1 + nitric acid, O[N+](=O)[O-] = CS(=O)(=O)c1cc(NC(=O)CS)ccc1[N+](=O)[O-] + water, O | -97 |
| CS(=O)(=O)c1cccc(NC(=O)CS)c1 + water, O = CS(=O)(=O)c1cccc(N)c1 + O=C(O)CS | 17 |
| CS(=O)(=O)c1cccc(NC(=O)CS)c1 + chlorine, ClCl = CS(=O)(=O)c1ccc(Cl)c(NC(=O)CS)c1 + hydrogen chloride, Cl | -121 |
| CS(=O)(=O)c1cccc(NC(=O)CS)c1 + methane, C = CCS + CS(=O)(=O)c1cccc(NC=O)c1 | 38 |
| CS(=O)(=O)c1cccc(NC(=O)CS)c1 + nitric acid, O[N+](=O)[O-] = CS(=O)(=O)c1cc(NC(=O)CS)cc([N+](=O)[O-])c1 + water, O | -115 |
| CS(=O)(=O)c1cccc(NC(=O)CS)c1 + methane, C = CC(=O)Nc1cccc(S(C)(=O)=O)c1 + methanethiol, CS | 15 |
| CS(=O)(=O)c1cccc(NC(=O)CS)c1 + chlorine, ClCl = O=C(CS)Nc1cccc(S(=O)(=O)CCl)c1 + hydrogen chloride, Cl | -97 |
| CS(=O)(=O)c1cccc(NC(=O)CS)c1 + chlorine, ClCl = CS(=O)(=O)c1cccc(NC(=O)C(S)Cl)c1 + hydrogen chloride, Cl | -101 |
| COC(=O)c1cc(-c2ccccc2)no1 + water, O = methanol, CO + O=C(O)c1cc(-c2ccccc2)no1 | 23 |
| COC(=O)c1cc(-c2ccccc2)no1 + chlorine, ClCl = COC(=O)c1onc(-c2ccccc2)c1Cl + hydrogen chloride, Cl | -95 |
| COC(=O)c1cc(-c2ccccc2)no1 + chlorine, ClCl = O=C(OCCl)c1cc(-c2ccccc2)no1 + hydrogen chloride, Cl | -114 |
| COC(=O)c1cc(-c2ccccc2)no1 + nitric acid, O[N+](=O)[O-] = COC(=O)c1cc(-c2cccc([N+](=O)[O-])c2)no1 + water, O | -124 |
| COC(=O)c1cc(-c2ccccc2)no1 + methane, C = methyl formate, COC=O + Cc1cc(-c2ccccc2)no1 | 12 |
| COC(=O)c1cc(-c2ccccc2)no1 + nitric acid, O[N+](=O)[O-] = COC(=O)c1onc(-c2ccccc2)c1[N+](=O)[O-] + water, O | -72 |
| COC(=O)c1cc(-c2ccccc2)no1 + chlorine, ClCl = COC(=O)c1cc(-c2ccc(Cl)cc2)no1 + hydrogen chloride, Cl | -122 |